**Enthalpies of isomers (calculated, isolated molecules, 298.15 K)**

C6H8N2O (±0.8 kJ/mol):

isomer	enthalpy above the lowest of these (kJ/mol)
C#C[C@H]1C[N@]1NC(C)=O	4.4
C#C[C@H]1C[N@@]1NC(C)=O	0.0

C12H14N2O (±3 kJ/mol):

isomer	enthalpy above the lowest of these (kJ/mol)
C#CCCC(=O)N(C)Cc1ccncc1	210.4
CCC(=O)N(C)Cc1ccc(C#N)cc1	36.5
C#CCC(=O)Nc1cccc(N(C)C)c1	203.0
CN(/C=C/c1ccc(C#N)cc1)CCO	145.8
N#CN1CCO[C@H](Cc2ccccc2)C1	135.9
CC(C)[C@H](Cc1ccc(C#N)cc1)N=O	260.7
C=CCCC(=O)/N=C/c1ccc(N)cc1	101.6
COc1ccc2ncncc2c1C(C)C	79.6
CN(C)c1cc(Cc2ccccc2)no1	197.4
CC(C)(C)c1ccc2nc(C=O)[nH]c2c1	0.0
CC(=O)C[C@H](N)Cc1ccc(C#N)cc1	45.9
CN(C)CC(=O)Cc1ccc(C#N)cc1	114.6